Geometry (calculated, isolated molecules, Å, at the energy minimum):

39
C14H18N4O2S
C 3.47 -2.21 -1.17
N -3.89 1.02 -1.17
H -0.13 -0.55 0.61
H -4.40 1.91 2.04
H 1.02 1.11 2.09
C -4.61 1.56 1.03
H 2.12 -3.32 1.85
H -6.73 1.26 1.26
H 2.25 1.33 0.86
H 0.64 2.41 -0.62
N -5.12 0.70 -1.50
H 1.15 -1.33 2.39
C 1.73 -1.26 1.46
C 0.48 0.27 -1.91
H 4.48 -2.30 -1.56
N -6.12 0.78 -0.64
H 1.56 3.64 1.09
H 3.68 -3.84 0.17
H 1.25 -3.08 0.36
O -1.43 0.96 -2.79
C 1.28 -0.59 -0.96
H 0.96 0.99 -2.56
O 0.62 3.44 1.17
H 1.02 -1.62 -1.18
H -2.35 0.90 -2.49
C 2.06 -2.67 0.97
S 3.05 -0.46 -1.34
C 0.37 2.25 0.43
H 2.81 -2.77 -1.84
C 1.19 1.09 1.01
H 2.67 -0.77 1.72
N -0.79 0.11 -1.90
C -2.24 1.76 0.34
C 0.94 -0.33 0.52
C 3.40 -2.78 0.24
C -1.07 2.01 0.46
H 4.17 -2.30 0.85
C -3.61 1.44 0.08
C -5.87 1.21 0.61

Structure: O/N=C/[C@H]1SCCCC[C@H]1C[C@H](O)C#Cc1ccnnn1

39
C14H18N4O2S
C 1.27 1.72 -0.01
N 1.63 0.71 2.15
C 1.69 1.75 1.42
C -3.06 -0.64 0.01
H 1.99 0.15 3.89
S 2.68 2.25 -1.04
C -0.31 0.72 -1.70
H 4.29 -0.05 -2.53
C -2.46 0.20 -0.62
H -0.41 -0.19 -2.30
C -4.37 -1.31 1.99
H -4.39 -0.30 2.38
O -1.64 2.44 -0.71
H 4.85 1.39 -0.72
H -2.25 1.34 -2.35
H -5.49 -2.26 3.57
H 3.70 0.64 0.37
O 2.09 0.99 3.45
H -0.13 0.19 0.36
H 0.57 2.56 -0.14
C -3.74 -1.62 0.79
N -3.73 -2.88 0.32
C 1.43 -0.80 -0.67
N -4.32 -3.84 0.99
H 4.34 -1.09 -1.12
H -2.53 2.72 -0.48
C 3.78 -0.28 -1.59
N -4.94 -3.61 2.14
H 0.74 -1.64 -0.79
H 2.42 -1.74 -2.34
C 2.36 -0.75 -1.89
H 2.00 -1.00 0.23
C 3.87 0.93 -0.66
H 0.17 1.46 -2.34
H 1.93 -0.10 -2.66
H 2.08 2.68 1.82
C -1.72 1.20 -1.40
C 0.55 0.44 -0.46
C -4.97 -2.37 2.63

Structure: O/N=C/[C@H]1SCCCC[C@@H]1C[C@H](O)C#Cc1ccnnn1

23
C9H12N2
H 0.96 -1.96 -0.22
C 0.88 2.87 -1.41
C 0.68 1.57 0.58
H 0.83 -0.70 2.14
C 1.15 2.72 -0.06
N 0.18 1.98 -2.13
C -0.20 -0.99 1.94
H 0.86 1.43 1.63
C -0.27 0.89 -1.50
H -1.69 -0.60 0.42
C -0.60 -0.61 0.50
H -0.96 0.20 -3.25
H -1.27 -2.88 1.68
H 0.47 -3.15 1.93
H -1.01 -0.93 -2.00
C -0.09 -2.01 0.06
H -0.84 -0.65 2.76
C -0.27 -2.47 1.52
H 1.23 3.74 -1.95
H 1.71 3.47 0.47
H -0.65 -2.55 -0.71
N -1.05 0.04 -2.26
C -0.05 0.63 -0.13

Structure: Nc1ncccc1C1CCC1

21
C5H11O4P
C -0.91 1.24 -0.08
H -1.25 1.85 -0.91
H -0.47 1.86 3.16
C -0.72 -1.73 -2.68
O 0.34 0.17 2.45
C -1.11 1.68 1.17
C -0.74 1.05 2.48
O -0.95 -0.52 -1.95
H -0.87 -2.59 -2.03
O 1.28 -0.04 -1.08
H 2.22 0.68 0.63
P -0.20 -0.31 -0.58
H -1.43 -1.75 -3.49
H 0.30 -1.74 -3.07
H 2.40 -1.06 0.34
H -1.63 2.63 1.27
H 0.09 -0.61 1.93
H -1.64 0.58 2.89
O -0.30 -1.42 0.37
C 2.35 -0.08 -0.13
H 3.26 0.11 -0.70

Structure: COP(=O)(/C=C\CO)OC

15
C5H9N
H -0.35 -1.84 0.92
H -1.49 -1.12 -0.24
C -0.12 1.02 1.08
C -0.75 -0.90 0.53
H 2.06 -0.67 -0.71
H 0.16 0.68 -2.45
N 0.86 -0.02 -2.27
H 0.21 2.01 1.36
H 0.39 -0.92 -2.36
H 1.92 1.07 -0.84
C -1.22 0.12 1.61
H -2.24 0.49 1.48
C 0.30 0.14 0.15
H -1.09 -0.22 2.64
C 1.35 0.14 -0.89

Structure: NCC1=CCC1

14
C5H6S3
H 1.26 -1.01 -1.74
H -0.72 2.35 -0.79
C -0.74 -1.98 1.06
H 0.52 2.53 -2.05
C -0.05 -1.27 0.12
C 0.38 0.01 0.62
S 0.25 -1.86 -1.51
H -1.16 -2.96 0.96
S 1.32 1.18 -0.30
S -0.87 -1.12 2.54
H 0.20 1.07 2.52
C 0.03 1.83 -1.38
C 0.00 0.20 1.92
H -0.42 1.03 -1.96

Structure: CSc1cscc1S